**Computed deprotonation enthalpies (gas phase, 298.15 K, ±0.02 eV)**

OCC1CCCC1Cc1ccccc1

ion formed: atom, deprotonation enthalpy (eV)
- [O-]CC1CCCC1Cc1ccccc1: O, 16.009

OCC1CCCC1F

- [O-]CC1CCCC1F: O, 15.951

OCC1CCCC1S

- OCC1CCCC1[S-]: S, 14.834

OOC1CCCC1C(F)(F)F

- [O-]OC1CCCC1C(F)(F)F: O, 15.589